Isomers, calculated (gas phase, 298.15 K, from a machine-learned potential, ±0.3 kcal/mol)

**C13H14N4O2S2**

isomer: relative enthalpy (kcal/mol)
O=C(Nc1cccc2ccnnc12)[C@@H]1C[C@H](S)S[C@H]1NO: 0.0
O=C(Nc1cccc2ccnnc12)[C@@H]1C[C@H](S)S[C@@H]1NO: 1.9
O=C(Nc1cccc2ccnnc12)[C@@H]1C[C@@H](S)S[C@@H]1NO: 2.4
O=C(Nc1cccc2ccnnc12)[C@@H]1C[C@@H](S)S[C@H]1NO: 2.8

**C8H12O2**

CC(=O)O[C@H]1[C@@H]2CCC[C@@H]21: 0.0
CC(=O)O[C@@H]1[C@@H]2CCC[C@@H]21: 0.7